# Effects of one substituent (computed, isolated molecules, 298.15 K, ±0.02 eV)

## Bond dissociation enthalpy

substituent: molecule, product, bond dissociation enthalpy (eV)
tert-butyl: CC(C)(C)CC(C)(C)C1CC1, [CH2]C(C)(CC(C)(C)C)C1CC1 + [H], 4.360
cyclopropyl: CC(C)(CC1CC1)C1CC1, [CH2]C(C)(CC1CC1)C1CC1 + [H], 4.410
methoxy: COCC(C)(C)C1CC1, [CH2]C(C)(COC)C1CC1 + [H], 4.416
phenyl: CC(C)(Cc1ccccc1)C1CC1, [CH2]C(C)(Cc1ccccc1)C1CC1 + [H], 4.416
carbamoyl: CC(C)(CC(N)=O)C1CC1, [CH2]C(C)(CC(N)=O)C1CC1 + [H], 4.433

carbamoyl: CC(C)(C)c1ccc(C(N)=O)s1, CC(C)(C)c1c[c]c(C(N)=O)s1 + [H], 4.947
4-chlorophenyl: CC(C)(C)c1ccc(-c2ccc(Cl)cc2)s1, CC(C)(C)c1c[c]c(-c2ccc(Cl)cc2)s1 + [H], 4.976
methyl: Cc1ccc(C(C)(C)C)s1, Cc1[c]cc(C(C)(C)C)s1 + [H], 4.986
dimethylamino: CN(C)c1ccc(C(C)(C)C)s1, CN(C)c1[c]cc(C(C)(C)C)s1 + [H], 5.001
amino: CC(C)(C)c1ccc(N)s1, CC(C)(C)c1c[c]c(N)s1 + [H], 5.017

## Deprotonation enthalpy

substituent: molecule, product, deprotonation enthalpy (eV)
trifluoromethyl: NCC(N)C(=O)OCC(F)(F)F, [NH-]C(CN)C(=O)OCC(F)(F)F, 16.285
chloro: NCC(N)C(=O)OCCl, [NH-]C(CN)C(=O)OCCl, 16.379
benzyl: NCC(N)C(=O)OCCc1ccccc1, [NH-]C(CN)C(=O)OCCc1ccccc1, 16.487
acetamido: CC(=O)NCOC(=O)C(N)CN, CC(=O)NCOC(=O)C([NH-])CN, 16.488
isopropyl: CC(C)COC(=O)C(N)CN, CC(C)COC(=O)C([NH-])CN, 16.506